**Geometry, computed (isolated molecules, Å, at the energy minimum)**

28
C12H14O2
C 1.3421 0.7794 2.9603
H -2.3755 2.1561 -2.5707
H -2.7241 2.9243 -0.3193
C 0.4965 0.0602 3.8580
C -2.0391 2.1089 -0.4867
O -0.1975 -0.3075 1.7670
C 1.3577 1.0034 0.4224
H 0.3695 -2.5465 -3.5074
H 1.5839 -1.8546 -0.3103
C -0.3324 -0.0321 -1.2118
O -1.0767 0.6827 -2.1926
C 0.1346 -1.3376 -1.8110
C 0.0212 -1.6024 -3.1119
H -1.5359 1.6833 0.3666
C -0.4138 -0.5765 3.0825
H 2.2430 1.6213 0.5056
H 1.0703 -3.2021 -1.3357
C -1.8618 1.6916 -1.7410
H 0.0051 -2.5766 -0.0667
H -0.4267 -0.8959 -3.7928
H 2.1799 1.4070 3.2075
H 0.5567 0.0210 4.9305
H 1.3664 1.2483 -1.6460
C 0.7342 -2.3000 -0.8299
H -0.9762 -0.2499 -0.3592
C 0.8570 0.7948 -0.8038
C 0.8822 0.5276 1.7002
H -1.2407 -1.2277 3.2962

Structure: C=CO[C@H](/C=C\c1ccco1)C(=C)C

26
C10H13F3
H 3.0631 -0.3233 0.4288
C 0.3837 -1.0490 -1.6623
F 2.4556 -0.0178 2.9584
H -0.0157 1.4094 -0.4825
H -3.4037 1.6895 -1.9579
H -0.3516 -2.3943 -0.1573
F 1.5793 1.6296 1.8943
C -0.5694 -1.3872 -0.5212
C 1.3453 0.3820 2.3188
H -1.6000 1.9879 -2.2279
C 1.7627 -0.7416 -1.1613
C -2.3921 1.6274 -1.5839
C 0.9944 -0.5786 1.2040
H -0.7112 1.6794 1.1025
C -0.7585 1.0349 0.2237
H -1.1314 -0.6931 1.4272
C -2.1270 1.1397 -0.3728
H -2.9494 0.7906 0.2448
H -1.5974 -1.3885 -0.8817
H 0.4282 -1.8785 -2.3700
C 2.0449 -0.5288 0.1244
F 0.3707 0.4526 3.2361
H 0.0064 -0.1934 -2.2303
H 1.0362 -1.5587 1.6905
C -0.4262 -0.4051 0.6442
H 2.5632 -0.6852 -1.8886

Structure: C=CC[C@H]1CCC=C[C@H]1C(F)(F)F

26
C10H13F3
C 0.5729 2.3527 -0.3375
C -0.0627 1.0526 0.1069
C -1.5031 0.9871 -0.3236
C -1.1237 -0.9615 -1.8411
H 2.2273 -0.8418 2.0204
C 0.4791 -0.9605 3.1574
H 0.5850 0.1837 -2.4431
H 0.9984 -2.2214 0.2624
F -0.1283 3.4098 0.0965
H 0.9702 -0.7403 4.0940
F 0.6687 2.4683 -1.6681
H -0.5219 -1.5205 0.8068
H -1.4166 -1.0538 -2.8880
C -1.9755 0.0754 -1.1753
H -1.3273 -1.9368 -1.3883
C 0.3581 -0.6191 -1.7424
H -0.5892 -1.1338 3.1833
H 1.8064 0.0834 -0.3244
H 0.9644 -1.4799 -2.0290
C 0.7457 -0.1784 -0.3302
H -0.0316 1.1139 1.1990
C 1.1574 -1.0255 2.0124
H -3.0358 0.0703 -1.3968
C 0.5440 -1.3183 0.6801
H -2.1761 1.7119 0.1149
F 1.8143 2.4827 0.1534

Structure: C=CC[C@H]1CCC=C[C@@H]1C(F)(F)F

32
C13H14N2O3
H -2.5237 0.4769 1.3920
N -2.4313 -3.3493 1.1316
H 3.1619 1.3962 2.1805
C 1.3969 0.8224 1.1200
C -0.6043 1.4374 -3.6174
C 1.0682 1.1171 -1.2490
H -1.4012 1.4524 -4.3538
C 2.2943 0.7514 2.3215
C 0.0395 0.5247 1.2315
H -2.9205 0.6365 -0.3199
H 2.9888 -1.2595 0.7268
H -0.2733 2.4508 -3.3980
H 2.9527 1.3652 -0.2558
H 1.9252 -1.3304 2.7578
O 3.5611 -1.1698 1.4923
H -3.2657 -1.9804 -1.6560
N -2.1903 -2.1467 1.4015
C 2.7806 -0.6765 2.5655
C -2.2638 0.1430 0.3877
C 1.9046 1.1227 -0.1424
H 3.4277 -0.6992 3.4398
C -2.9352 -2.1538 -0.6499
C -1.1168 0.7410 -2.3790
C -2.4869 -1.3312 0.3271
C -0.2874 0.7899 -1.1403
H 1.4837 1.3578 -2.2166
O -2.9235 -3.4101 -0.2012
H -0.3712 0.2963 2.2082
H 1.7583 1.0921 3.2092
H 0.2447 0.8917 -4.0298
O -2.1784 0.1441 -2.4167
C -0.8149 0.4972 0.1328

Structure: CC(=O)c1ccc(CCO)cc1Cc1conn1